## Geometry and vibrations, computed (isolated molecules, Å, at the energy minimum)

### C1CC[C@H](S[C@]23COCC[C@@H]2OCCCN3)CNC1, C14H26N2O2S

Vibrational wavenumbers, cm⁻¹: 18, 41, 60, 102, 118, 134, 143, 154, 183, 225, 234, 250, 255, 290, 299, 333, 351, 358, 364, 377, 398, 410, 424, 454, 473, 526, 530, 550, 566, 631, 662, 687, 701, 777, 810, 815, 837, 857, 887, 901, 905, 909, 926, 935, 961, 974, 995, 1010, 1015, 1043, 1046, 1048, 1081, 1091, 1100, 1117, 1131, 1147, 1152, 1154, 1179, 1186, 1197, 1203, 1211, 1243, 1244, 1252, 1252, 1259, 1262, 1293, 1303, 1314, 1325, 1330, 1337, 1343, 1364, 1368, 1373, 1378, 1387, 1395, 1399, 1405, 1408, 1414, 1415, 1425, 1469, 1483, 1487, 1489, 1496, 1501, 1502, 1506, 1507, 1520, 1523, 1527, 1530, 2955, 2962, 2972, 2978, 2990, 3007, 3019, 3026, 3033, 3034, 3038, 3048, 3060, 3065, 3066, 3080, 3080, 3085, 3096, 3103, 3105, 3112, 3113, 3120, 3524, 3565
Zero-point energy: 1060 kJ/mol
Entropy at 298.15 K (vibrations below 60 cm^-1 counted as 60): 564.0 J/(mol K)
Rotational constants (GHz): 0.594, 0.219, 0.196

45
C1CC[C@H](S[C@]23COCC[C@@H]2OCCCN3)CNC1 C14H26N2O2S
H -1.60 -2.10 0.19
C -0.46 -1.37 -1.75
C 2.65 0.98 -0.24
H 1.50 -0.83 -0.25
C 3.59 -0.30 2.73
H 3.40 0.12 3.73
H 0.28 -0.84 -2.35
H -1.15 0.90 -3.16
H 2.49 2.03 0.03
H -3.61 0.95 2.13
C 1.44 0.16 0.20
H -1.20 -1.12 -4.43
H 2.04 -1.61 2.83
H 5.17 0.97 2.11
H 0.04 -2.15 -1.18
C -1.89 -1.12 -3.58
N -1.53 -1.12 0.42
H -2.65 -1.16 2.14
H -3.64 -1.13 0.70
H -3.22 -0.48 -1.41
H 4.78 1.10 -0.18
H 0.38 -0.51 1.92
H -3.74 2.51 0.31
C 4.13 0.82 1.84
O -2.73 1.49 -1.08
H 4.35 -1.07 2.84
C -2.73 -0.72 1.15
C -2.06 0.30 -3.03
C -2.92 0.79 1.30
H -4.49 0.97 -0.15
C -1.16 -0.39 -0.79
H 3.61 1.75 2.07
H 2.70 0.95 -1.33
O -1.41 -2.01 -2.57
S -0.03 1.03 -0.43
H -2.84 -1.53 -3.90
H -1.97 1.26 1.56
H -2.87 0.81 -3.55
N 2.40 -0.94 2.17
C 1.34 -0.05 1.72
C -2.37 0.22 -1.55
C -3.54 1.47 0.09
C 4.00 0.54 0.34
H 4.18 -0.51 0.13
H 1.35 0.93 2.23

### C1CC[C@H](S[C@@]23COCC[C@H]2OCCCN3)CNC1, C14H26N2O2S

Vibrational wavenumbers, cm⁻¹: 34, 50, 68, 94, 120, 136, 150, 176, 194, 202, 248, 255, 273, 306, 315, 319, 330, 347, 381, 401, 411, 440, 445, 490, 519, 535, 540, 561, 570, 593, 635, 674, 707, 761, 792, 808, 820, 848, 871, 890, 894, 905, 918, 939, 958, 989, 991, 1026, 1030, 1038, 1038, 1044, 1071, 1105, 1108, 1113, 1137, 1144, 1151, 1167, 1172, 1183, 1196, 1198, 1215, 1235, 1237, 1261, 1269, 1272, 1287, 1292, 1297, 1317, 1332, 1339, 1347, 1362, 1369, 1372, 1384, 1387, 1391, 1393, 1395, 1402, 1407, 1409, 1418, 1429, 1479, 1480, 1482, 1487, 1492, 1494, 1499, 1503, 1505, 1507, 1510, 1516, 1516, 2963, 2979, 2984, 2994, 3010, 3013, 3017, 3023, 3027, 3032, 3044, 3058, 3062, 3062, 3062, 3068, 3077, 3078, 3084, 3097, 3098, 3100, 3116, 3124, 3508, 3542
Zero-point energy: 1061 kJ/mol
Entropy at 298.15 K (vibrations below 60 cm^-1 counted as 60): 558.7 J/(mol K)
Rotational constants (GHz): 0.571, 0.247, 0.205

45
C1CC[C@H](S[C@@]23COCC[C@H]2OCCCN3)CNC1 C14H26N2O2S
H -1.34 -0.29 1.46
H 2.57 -1.73 0.07
H 0.70 -0.78 -4.47
C -0.29 -1.03 -1.16
H 0.91 0.47 -3.23
S 0.68 0.37 -0.46
H -2.20 -1.49 -1.97
H 0.26 1.93 4.68
H -0.02 4.17 3.69
H 2.98 -3.32 -1.85
C 1.99 -2.96 -1.54
H 0.36 -3.50 1.05
O -1.74 0.44 -2.50
C -1.71 -0.60 -1.56
C 0.21 2.73 0.66
C -1.14 0.04 -3.72
H -2.27 -0.27 -0.69
H 1.30 3.28 2.97
H 0.90 0.64 2.57
C 0.30 -0.38 -3.53
N -0.29 3.60 1.71
C 0.40 -1.46 -2.47
C -1.07 0.74 1.70
H 1.26 2.53 0.90
C -0.53 1.40 0.43
H 0.22 3.28 -0.28
O 1.76 -1.80 -2.33
C 0.64 -2.54 0.62
H -1.35 1.59 -0.26
H -2.01 1.24 1.97
C 2.01 -2.66 -0.06
H -1.30 -2.10 0.24
C -0.13 0.77 2.90
H -1.22 0.90 -4.39
H -0.35 -0.09 3.54
H 2.57 -3.45 0.45
C -0.28 2.04 3.73
H 0.73 -1.81 1.43
N -0.45 -2.19 -0.30
C 0.21 3.31 3.05
H -1.30 3.67 1.70
H -1.34 2.16 4.00
H 1.26 -3.74 -1.79
H -0.16 -2.35 -2.79
H -1.73 -0.78 -4.15

### CC(=O)[C@H]1CC[C@@H](C)C[C@H]2CCNC[C@]21[Si](C)(C)C, C16H31NOSi

Vibrational wavenumbers, cm⁻¹: 48, 61, 84, 100, 124, 126, 149, 157, 164, 179, 182, 191, 211, 221, 223, 235, 237, 245, 260, 270, 288, 299, 305, 319, 331, 380, 401, 411, 421, 476, 489, 508, 524, 564, 610, 629, 668, 681, 690, 692, 698, 770, 774, 776, 808, 820, 824, 862, 866, 867, 877, 888, 898, 915, 959, 967, 976, 1006, 1020, 1026, 1035, 1067, 1076, 1090, 1096, 1105, 1119, 1132, 1152, 1173, 1192, 1208, 1223, 1241, 1261, 1263, 1277, 1285, 1291, 1294, 1304, 1312, 1329, 1342, 1351, 1354, 1364, 1380, 1388, 1390, 1394, 1398, 1410, 1414, 1429, 1460, 1467, 1468, 1474, 1479, 1483, 1486, 1488, 1489, 1491, 1493, 1501, 1505, 1506, 1507, 1514, 1520, 1748, 2928, 2937, 2977, 3008, 3014, 3018, 3021, 3022, 3024, 3028, 3034, 3051, 3052, 3059, 3059, 3059, 3080, 3092, 3097, 3097, 3099, 3101, 3106, 3108, 3130, 3133, 3133, 3134, 3156, 3159, 3527
Zero-point energy: 1181 kJ/mol
Entropy at 298.15 K (vibrations below 60 cm^-1 counted as 60): 620.8 J/(mol K)
Rotational constants (GHz): 0.414, 0.333, 0.260

50
CC(=O)[C@H]1CC[C@@H](C)C[C@H]2CCNC[C@]21[Si](C)(C)C C16H31NOSi
H -2.51 0.30 -0.06
H 1.64 3.33 -0.47
H -3.45 -0.84 1.79
H -1.92 -1.81 -0.31
C -1.31 3.23 -0.27
H -3.02 -3.25 1.90
C -0.61 0.93 0.80
C 0.72 -2.10 -1.36
H 3.49 -1.16 -0.63
C -1.09 -2.03 0.37
H 0.94 -1.55 0.69
C -2.11 0.58 0.91
H 1.80 2.55 -2.05
H -1.80 4.07 0.22
H 1.98 1.67 2.11
H -0.60 3.64 -0.99
C -0.41 0.52 -1.71
H -0.33 1.58 -1.92
C 0.07 -1.62 -2.64
H 4.28 0.37 -0.99
H 0.54 -3.16 -1.22
C 2.53 0.92 1.55
H -1.48 0.26 -1.73
H 1.79 -1.96 -1.47
H -0.13 0.66 1.75
C 0.21 -1.35 -0.11
C 3.34 -0.18 -1.09
C -1.49 -1.73 1.82
H -1.01 -1.86 -2.64
H -2.04 2.63 -0.81
N 0.30 -0.19 -2.77
C -2.14 -2.94 2.47
C -2.41 -0.52 1.93
H 3.60 1.15 1.61
H -0.03 0.13 -3.67
C 2.16 2.55 -1.02
H -2.35 -0.11 2.94
H 3.21 2.83 -1.05
H 3.14 -0.32 -2.16
O 0.05 3.06 1.65
C 0.19 0.20 -0.33
Si 2.02 0.85 -0.25
H -1.46 -3.78 2.52
H 0.51 -2.13 -3.50
H -2.47 -2.71 3.48
H 2.39 -0.05 2.04
H -0.91 -3.10 0.29
H -0.57 -1.51 2.37
C -0.54 2.46 0.78
H -2.67 1.47 1.21

### COC(=O)C[C@H](N)[SiH3], C4H11NO2Si

Vibrational wavenumbers, cm⁻¹: 41, 82, 124, 147, 153, 176, 208, 270, 311, 327, 376, 439, 579, 631, 643, 692, 780, 868, 914, 940, 941, 959, 965, 1021, 1045, 1121, 1183, 1186, 1212, 1229, 1256, 1318, 1360, 1408, 1450, 1480, 1497, 1509, 1663, 1788, 2244, 2248, 2259, 2969, 3046, 3067, 3094, 3149, 3183, 3491, 3575
Zero-point energy: 398 kJ/mol
Entropy at 298.15 K (vibrations below 60 cm^-1 counted as 60): 419.5 J/(mol K)
Rotational constants (GHz): 4.327, 0.760, 0.682

19
COC(=O)C[C@H](N)[SiH3] C4H11NO2Si
N -0.36 0.34 -2.00
H -1.02 0.99 -1.60
H -2.92 0.48 2.32
O -1.03 -0.35 2.09
H 1.67 -2.18 -2.15
Si 2.13 -0.80 -1.94
C -0.67 0.30 0.97
H -0.13 -1.46 -0.07
C -2.00 0.34 2.88
H 3.35 -0.81 -1.11
O -1.10 1.39 0.67
C 0.33 -0.50 0.18
H -0.06 0.74 -2.88
H -1.62 1.31 3.19
H 1.17 -0.72 0.84
H 1.21 1.18 -0.79
H 2.44 -0.19 -3.25
C 0.79 0.21 -1.09
H -2.17 -0.29 3.75

### COC(=O)c1ncnnc1S(=O)(=O)Nc1nnccc1NC(C)C, C12H15N7O4S

Vibrational wavenumbers, cm⁻¹: 19, 27, 30, 50, 58, 68, 85, 95, 114, 127, 148, 160, 166, 173, 200, 226, 236, 260, 268, 272, 305, 314, 318, 347, 370, 383, 396, 416, 436, 456, 462, 490, 545, 554, 581, 601, 609, 631, 662, 670, 752, 762, 778, 801, 833, 837, 847, 860, 881, 921, 941, 945, 968, 976, 982, 998, 1019, 1036, 1088, 1115, 1132, 1152, 1153, 1185, 1192, 1208, 1215, 1218, 1231, 1250, 1253, 1293, 1359, 1362, 1371, 1381, 1395, 1408, 1416, 1427, 1438, 1451, 1484, 1484, 1494, 1498, 1498, 1505, 1508, 1518, 1546, 1552, 1572, 1612, 1636, 1785, 3009, 3038, 3041, 3073, 3115, 3122, 3124, 3134, 3161, 3191, 3196, 3217, 3222, 3429, 3620
Zero-point energy: 769 kJ/mol
Entropy at 298.15 K (vibrations below 60 cm^-1 counted as 60): 664.1 J/(mol K)
Rotational constants (GHz): 0.408, 0.155, 0.141

39
COC(=O)c1ncnnc1S(=O)(=O)Nc1nnccc1NC(C)C C12H15N7O4S
O -0.46 1.04 -3.39
O 1.90 0.45 0.55
H 1.71 -3.87 -3.61
H -0.11 -0.51 4.03
N -0.49 0.67 2.36
N 1.84 -1.85 -1.09
O 1.18 0.69 -4.89
H -1.82 2.00 4.36
H -0.76 1.08 -1.36
N 1.19 -1.88 -3.77
C -2.24 -2.31 1.15
H -1.85 -1.59 3.13
H 0.64 2.44 4.00
C -1.72 -1.41 2.07
C 0.68 1.82 -5.64
C -1.62 0.94 4.53
S 1.29 0.72 -0.71
N -1.48 -1.13 -0.64
N -2.15 -2.19 -0.17
N 1.94 -2.98 -1.79
C 0.83 1.39 4.24
C 1.42 -0.76 -1.71
C -0.34 0.53 3.80
H -2.48 0.38 4.16
O 1.71 1.80 -1.53
H 0.74 2.72 -5.02
H 0.18 1.25 1.90
C 1.61 -2.94 -3.08
H 1.32 1.90 -6.50
C -1.04 -0.30 1.59
H -2.78 -3.19 1.48
C -0.97 -0.24 0.18
H 0.99 1.31 5.31
H -0.35 1.65 -5.93
H -1.52 0.76 5.60
H 1.75 1.08 3.73
C 1.08 -0.76 -3.07
N -0.32 0.87 -0.46
C 0.51 0.43 -3.79